Isomers of C9H17N3O4S, computed (gas phase, 298.15 K, from a machine-learned potential, ±0.7 kcal/mol)

{"isomer": "NC(=O)[C@H]1CO[C@H](S(N)(=O)=O)[C@H]2CCCN[C@@H]21", "enthalpy_above_the_lowest_of_these_kcal_per_mol": 0.0}
{"isomer": "CC(=O)N[C@]1(/C=N/O)CCC[C@@H](S(N)(=O)=O)C1", "enthalpy_above_the_lowest_of_these_kcal_per_mol": 25.6}
{"isomer": "CCN(C)[C@H]1CS[C@@H]([N+](=O)[O-])N(C)[C@@H]1C(=O)O", "enthalpy_above_the_lowest_of_these_kcal_per_mol": 77.1}